## Computed geometry (gas phase, Å, at the energy minimum)

### CC(=O)CO/C=C\CC(=O)O, C7H10O4

21
C7H10O4
C 0.4981 0.7926 -1.9175
C -0.9657 0.9396 -2.2070
O -1.4144 1.7139 -3.0215
C -1.9342 0.0300 -1.4584
O -1.3857 -0.5613 -0.2957
C -1.3243 0.2767 0.7785
C -0.4754 0.0735 1.7825
C 0.5158 -1.0418 1.8101
C 1.9278 -0.5748 1.5608
O 2.2560 0.4960 1.1233
O 2.8211 -1.5371 1.8713
H 0.7891 -0.2546 -2.0056
H 0.7162 1.0876 -0.8900
H 1.0654 1.4059 -2.6098
H -2.8371 0.5994 -1.2296
H -2.2040 -0.7883 -2.1250
H -2.0271 1.1024 0.7702
H -0.5033 0.7690 2.6079
H 0.2877 -1.7774 1.0378
H 0.5027 -1.5736 2.7613
H 3.6910 -1.1777 1.6564

Rotational constants (GHz): 1.995, 0.574, 0.493

### CC(=O)CO/C=C\CCO, C7H12O3

22
C7H12O3
C 2.7527 1.7164 -0.9850
C 1.3856 1.2095 -0.6150
O 0.7728 0.4288 -1.3046
C 0.8212 1.7440 0.6917
O -0.4131 1.1859 1.0337
C -0.3165 -0.0493 1.6321
C -1.1243 -1.0540 1.3111
C -2.1218 -1.0158 0.1999
C -1.9135 -2.1561 -0.7881
O -0.6029 -2.1991 -1.3137
H 2.9426 1.5233 -2.0358
H 3.4968 1.1884 -0.3869
H 2.8525 2.7794 -0.7689
H 1.5680 1.5967 1.4824
H 0.6768 2.8199 0.5769
H 0.4317 -0.1188 2.4154
H -1.0168 -1.9695 1.8788
H -3.1386 -1.0884 0.5954
H -2.0443 -0.0608 -0.3200
H -2.0773 -3.1147 -0.2934
H -2.6506 -2.0687 -1.5926
H -0.2809 -1.2972 -1.4133

Rotational constants (GHz): 2.030, 0.854, 0.656

### CC(=O)CO/C=C/OC(F)(F)F, C6H7F3O3

19
C6H7F3O3
C -1.6311 0.4530 -1.5749
C -0.1663 0.6155 -1.8581
O 0.4224 -0.0132 -2.7070
C 0.5954 1.6711 -1.0632
O 0.0561 1.9234 0.2214
C 0.2484 0.9488 1.1364
C 0.8843 -0.2077 0.9525
O 1.0372 -1.0308 2.0710
C 0.4478 -2.2378 1.9623
F 0.7095 -2.9174 3.0604
F -0.8759 -2.1442 1.8250
F 0.8995 -2.9281 0.9138
H -2.0804 -0.1616 -2.3480
H -1.7575 -0.0286 -0.6046
H -2.1208 1.4242 -1.5172
H 0.5163 2.6120 -1.6064
H 1.6466 1.3861 -1.0048
H -0.1734 1.1988 2.0982
H 1.3421 -0.5634 0.0431

Rotational constants (GHz): 1.648, 0.495, 0.450